Bond strengths (calculated, gas phase, 298.15 K, some bonds left out, ±0.02 eV)

CC(=O)Oc1ccc(C(C)C)cc1:

bond	radicals formed	bond dissociation enthalpy (eV)
C-O	acetyl radical, C[C]=O + CC(C)c1ccc([O])cc1	3.251
C-C	C[CH]c1ccc(OC(C)=O)cc1 + methyl radical, [CH3]	3.320
C-H	C[C](C)c1ccc(OC(C)=O)cc1 + hydrogen atom, [H]	3.763
C-C	methyl radical, [CH3] + CC(C)c1ccc(O[C]=O)cc1	4.057
C-H	[CH2]C(=O)Oc1ccc(C(C)C)cc1 + hydrogen atom, [H]	4.271
C-O	CC([O])=O + CC(C)c1cc[c]cc1	4.341
C-C	CC(=O)Oc1cc[c]cc1 + isopropyl radical, C[CH]C	4.393
C-H	[CH2]C(C)c1ccc(OC(C)=O)cc1 + hydrogen atom, [H]	4.403
C-H	CC(=O)Oc1c[c]c(C(C)C)cc1 + hydrogen atom, [H]	4.867
C-H	CC(=O)Oc1[c]cc(C(C)C)cc1 + hydrogen atom, [H]	4.926

CC(=O)Oc1ccc(C(N)=O)cc1:

bond	radicals formed	bond dissociation enthalpy (eV)
C-O	acetyl radical, C[C]=O + NC(=O)c1ccc([O])cc1	3.329
C-C	methyl radical, [CH3] + NC(=O)c1ccc(O[C]=O)cc1	4.055
C-N	CC(=O)Oc1ccc([C]=O)cc1 + amino radical, [NH2]	4.252
C-H	[CH2]C(=O)Oc1ccc(C(N)=O)cc1 + hydrogen atom, [H]	4.272
C-O	CC([O])=O + NC(=O)c1cc[c]cc1	4.348
C-C	CC(=O)Oc1cc[c]cc1 + N[C]=O	4.393
N-H	CC(=O)Oc1ccc(C([NH])=O)cc1 + hydrogen atom, [H]	4.787
C-H	CC(=O)Oc1c[c]c(C(N)=O)cc1 + hydrogen atom, [H]	4.815
C-H	CC(=O)Oc1[c]cc(C(N)=O)cc1 + hydrogen atom, [H]	4.930

CC(=O)Oc1ccc(CC(=O)O)cc1:

bond	radicals formed	bond dissociation enthalpy (eV)
C-O	acetyl radical, C[C]=O + [O]c1ccc(CC(=O)O)cc1	3.288
C-C	[CH2]c1ccc(OC(C)=O)cc1 + O=[C]O	3.446
C-H	CC(=O)Oc1ccc([CH]C(=O)O)cc1 + hydrogen atom, [H]	3.626
C-C	methyl radical, [CH3] + O=[C]Oc1ccc(CC(=O)O)cc1	4.040
C-C	CC(=O)Oc1cc[c]cc1 + [CH2]C(=O)O	4.272
C-H	[CH2]C(=O)Oc1ccc(CC(=O)O)cc1 + hydrogen atom, [H]	4.274
C-O	CC([O])=O + O=C(O)Cc1cc[c]cc1	4.339
C-O	CC(=O)Oc1ccc(C[C]=O)cc1 + hydroxyl radical, [OH]	4.720
O-H	CC(=O)Oc1ccc(CC([O])=O)cc1 + hydrogen atom, [H]	4.732
C-H	CC(=O)Oc1c[c]c(CC(=O)O)cc1 + hydrogen atom, [H]	4.898
C-H	CC(=O)Oc1[c]cc(CC(=O)O)cc1 + hydrogen atom, [H]	4.933

CC(=O)Oc1ccc(CCl)cc1:

bond	radicals formed	bond dissociation enthalpy (eV)
C-Cl	[CH2]c1ccc(OC(C)=O)cc1 + chlorine atom, [Cl]	3.103
C-O	acetyl radical, C[C]=O + [O]c1ccc(CCl)cc1	3.299
C-H	CC(=O)Oc1ccc([CH]Cl)cc1 + hydrogen atom, [H]	3.748
C-H	[CH2]C(=O)Oc1ccc(CCl)cc1 + hydrogen atom, [H]	4.272
C-O	CC([O])=O + ClCc1cc[c]cc1	4.340
C-C	CC(=O)Oc1cc[c]cc1 + [CH2]Cl	4.394
C-H	CC(=O)Oc1c[c]c(CCl)cc1 + hydrogen atom, [H]	4.916
C-H	CC(=O)Oc1[c]cc(CCl)cc1 + hydrogen atom, [H]	4.935

CC(=O)Oc1ccc(CN)cc1:

bond	radicals formed	bond dissociation enthalpy (eV)
C-N	[CH2]c1ccc(OC(C)=O)cc1 + amino radical, [NH2]	3.173
C-O	acetyl radical, C[C]=O + NCc1ccc([O])cc1	3.254
C-H	CC(=O)Oc1ccc([CH]N)cc1 + hydrogen atom, [H]	3.494
C-C	methyl radical, [CH3] + NCc1ccc(O[C]=O)cc1	4.026
C-C	CC(=O)Oc1cc[c]cc1 + [CH2]N	4.156
C-H	[CH2]C(=O)Oc1ccc(CN)cc1 + hydrogen atom, [H]	4.273
C-O	CC([O])=O + NCc1cc[c]cc1	4.341
N-H	CC(=O)Oc1ccc(C[NH])cc1 + hydrogen atom, [H]	4.366
C-H	CC(=O)Oc1c[c]c(CN)cc1 + hydrogen atom, [H]	4.889
C-H	CC(=O)Oc1[c]cc(CN)cc1 + hydrogen atom, [H]	4.929

CC(=O)Oc1ccc(CO)cc1:

bond	radicals formed	bond dissociation enthalpy (eV)
C-O	acetyl radical, C[C]=O + [O]c1ccc(CO)cc1	3.279
C-O	[CH2]c1ccc(OC(C)=O)cc1 + hydroxyl radical, [OH]	3.527
C-H	CC(=O)Oc1ccc([CH]O)cc1 + hydrogen atom, [H]	3.617
C-C	methyl radical, [CH3] + O=[C]Oc1ccc(CO)cc1	4.095
C-H	[CH2]C(=O)Oc1ccc(CO)cc1 + hydrogen atom, [H]	4.271
C-C	CC(=O)Oc1cc[c]cc1 + [CH2]O	4.324
C-O	CC([O])=O + OCc1cc[c]cc1	4.339
O-H	CC(=O)Oc1ccc(C[O])cc1 + hydrogen atom, [H]	4.562
C-H	CC(=O)Oc1c[c]c(CO)cc1 + hydrogen atom, [H]	4.896
C-H	CC(=O)Oc1[c]cc(CO)cc1 + hydrogen atom, [H]	4.933

CC(=O)Oc1ccc(Cc2ccccc2)cc1:

bond	radicals formed	bond dissociation enthalpy (eV)
C-O	acetyl radical, C[C]=O + [O]c1ccc(Cc2ccccc2)cc1	3.250
C-H	CC(=O)Oc1ccc([CH]c2ccccc2)cc1 + hydrogen atom, [H]	3.597
C-C	[CH2]c1ccc(OC(C)=O)cc1 + phenyl radical, [c]1ccccc1	3.923
C-C	CC(=O)Oc1cc[c]cc1 + benzyl radical, [CH2]c1ccccc1	3.954
C-C	methyl radical, [CH3] + O=[C]Oc1ccc(Cc2ccccc2)cc1	4.028
C-H	[CH2]C(=O)Oc1ccc(Cc2ccccc2)cc1 + hydrogen atom, [H]	4.271
C-O	CC([O])=O + [c]1ccc(Cc2ccccc2)cc1	4.340
C-H	CC(=O)Oc1ccc(Cc2c[c]ccc2)cc1 + hydrogen atom, [H]	4.881
C-H	CC(=O)Oc1ccc(Cc2[c]cccc2)cc1 + hydrogen atom, [H]	4.881
C-H	CC(=O)Oc1c[c]c(Cc2ccccc2)cc1 + hydrogen atom, [H]	4.891
C-H	CC(=O)Oc1ccc(Cc2cc[c]cc2)cc1 + hydrogen atom, [H]	4.896
C-H	CC(=O)Oc1[c]cc(Cc2ccccc2)cc1 + hydrogen atom, [H]	4.928

CC(=O)Oc1ccc(Cl)cc1:

bond	radicals formed	bond dissociation enthalpy (eV)
C-O	acetyl radical, C[C]=O + [O]c1ccc(Cl)cc1	3.255
C-C	methyl radical, [CH3] + O=[C]Oc1ccc(Cl)cc1	4.084
C-Cl	CC(=O)Oc1cc[c]cc1 + chlorine atom, [Cl]	4.204
C-H	[CH2]C(=O)Oc1ccc(Cl)cc1 + hydrogen atom, [H]	4.266
C-O	CC([O])=O + Clc1cc[c]cc1	4.333
C-H	CC(=O)Oc1[c]cc(Cl)cc1 + hydrogen atom, [H]	4.926
C-H	CC(=O)Oc1c[c]c(Cl)cc1 + hydrogen atom, [H]	4.974